Conformers (calculated, isolated molecules, atoms numbered as in the SMILES, hydrogens last, ±0.4 kJ/mol):

FCSCOc1ccccc1:

conformer: shape | ΔE (kJ/mol)
1: F1-C2-S3-C4 73°; C2-S3-C4-O5 67°; S3-C4-O5-C6 76°; C4-O5-C6-C7 0° | 0.0
2: F1-C2-S3-C4 -72°; C2-S3-C4-O5 -68°; S3-C4-O5-C6 176°; C4-O5-C6-C7 -175° | 5.0
3: F1-C2-S3-C4 -83°; C2-S3-C4-O5 68°; S3-C4-O5-C6 73°; C4-O5-C6-C7 4° | 6.7
4: F1-C2-S3-C4 -72°; C2-S3-C4-O5 -69°; S3-C4-O5-C6 106°; C4-O5-C6-C7 -11° | 8.0
5: F1-C2-S3-C4 -85°; C2-S3-C4-O5 71°; S3-C4-O5-C6 -177°; C4-O5-C6-C7 -6° | 11.9

O=P(O)(O)C1CCCCC1:

1: O1-P2-O3-H11 1°; O1-P2-O4-H12 -22°; O1-P2-C5-C6 -180°; P2 on C5 equatorial | 0.0
2: O1-P2-O3-H11 -5°; O1-P2-O4-H12 21°; O1-P2-C5-C6 180°; P2 on C5 equatorial | 0.1
3: O1-P2-O3-H11 18°; O1-P2-O4-H12 -9°; O1-P2-C5-C6 -177°; P2 on C5 axial | 9.8

CC(=O)CCOC(=S)CBr:

1: C1-C2-C4-C5 -151°; C2-C4-C5-O6 68°; C4-C5-O6-C7 82°; C5-O6-C7-S8 7°; O6-C7-C9-Br10 75° | 0.0
2: C1-C2-C4-C5 179°; C2-C4-C5-O6 176°; C4-C5-O6-C7 82°; C5-O6-C7-S8 4°; O6-C7-C9-Br10 74° | 1.0
3: C1-C2-C4-C5 114°; C2-C4-C5-O6 -65°; C4-C5-O6-C7 174°; C5-O6-C7-S8 4°; O6-C7-C9-Br10 62° | 2.7
4: C1-C2-C4-C5 178°; C2-C4-C5-O6 -179°; C4-C5-O6-C7 177°; C5-O6-C7-S8 3°; O6-C7-C9-Br10 72° | 3.0
5: C1-C2-C4-C5 167°; C2-C4-C5-O6 -70°; C4-C5-O6-C7 -84°; C5-O6-C7-S8 3°; O6-C7-C9-Br10 75° | 4.2

C=C[C@@H]1CC1=O:

1: C1-C2-C3-C4 91° | 0.0
2: C1-C2-C3-C4 -16° | 0.4

C1C[C@@H]2CCS[C@@H]2CCO1:

1: differs in other angles | 0.0
2: differs in other angles | 5.0
3: differs in other angles | 6.8
4: differs in other angles | 19.9

C1C[C@@H]2CCS[C@H]2CCO1:

1: differs in other angles | 0.0
2: differs in other angles | 22.5